# Computed conformers of C=CC[C@H]1CC[C@@H](CO)CC1 (isolated molecules, atoms numbered as in the SMILES, hydrogens last, machine-learned potential, ±0.1 kcal/mol)

conformer,shape,relative energy (kcal/mol)
1,C1-C2-C3-C4 -121°; C2-C3-C4-C5 63°; C6-C7-C8-O9 -175°; C7-C8-O9-H25 -179°; C3 on C4 axial; C8 on C7 equatorial,0.00
2,C1-C2-C3-C4 122°; C2-C3-C4-C5 173°; C6-C7-C8-O9 -174°; C7-C8-O9-H25 -67°; C3 on C4 axial; C8 on C7 equatorial,0.02
3,C1-C2-C3-C4 111°; C2-C3-C4-C5 63°; C6-C7-C8-O9 -60°; C7-C8-O9-H25 -64°; C3 on C4 axial; C8 on C7 equatorial,0.80
4,C1-C2-C3-C4 9°; C2-C3-C4-C5 71°; C6-C7-C8-O9 -177°; C7-C8-O9-H25 66°; C3 on C4 axial; C8 on C7 equatorial,1.45
5,C1-C2-C3-C4 -116°; C2-C3-C4-C5 -63°; C6-C7-C8-O9 -60°; C7-C8-O9-H25 -64°; C3 on C4 axial; C8 on C7 equatorial,3.52